Bond strengths (computed, gas phase, 298.15 K, ±0.6 kcal/mol)

[SiH3]OCCCl:

bond	radicals formed	bond dissociation enthalpy (kcal/mol)
C-Cl	[CH2]CO[SiH3] + chlorine atom ([Cl])	85.0
C-C	[CH2]O[SiH3] + [CH2]Cl	86.0
Si-H	[SiH2]OCCCl + hydrogen atom ([H])	92.9
C-H	[SiH3]O[CH]CCl + hydrogen atom ([H])	93.9
C-O	[O][SiH3] + [CH2]CCl	95.5
C-H	[SiH3]OC[CH]Cl + hydrogen atom ([H])	98.7
O-Si	[SiH3] + [O]CCCl	112.2

O=Cc1ccc(-c2ccccc2)nc1:

bond	radicals formed	bond dissociation enthalpy (kcal/mol)
C-H	O=[C]c1ccc(-c2ccccc2)nc1 + hydrogen atom ([H])	91.1
C-C	formyl radical ([CH]=O) + [c]1ccc(-c2ccccc2)nc1	99.6
C-H	O=Cc1[c]nc(-c2ccccc2)cc1 + hydrogen atom ([H])	106.8
C-H	O=Cc1ccc(-c2[c]cccc2)nc1 + hydrogen atom ([H])	111.3
C-H	O=Cc1c[c]c(-c2ccccc2)nc1 + hydrogen atom ([H])	111.8
C-H	O=Cc1ccc(-c2c[c]ccc2)nc1 + hydrogen atom ([H])	112.9
C-H	O=Cc1ccc(-c2cc[c]cc2)nc1 + hydrogen atom ([H])	112.9
C-H	O=Cc1[c]cc(-c2ccccc2)nc1 + hydrogen atom ([H])	113.2
C-C	O=Cc1cc[c]nc1 + phenyl radical ([c]1ccccc1)	114.9

NC(=O)c1nn[nH]n1:

bond	radicals formed	bond dissociation enthalpy (kcal/mol)
C-N	amino radical ([NH2]) + O=[C]c1nn[nH]n1	103.6
C-C	N[C]=O + [c]1nn[nH]n1	108.5
N-H	NC(=O)C1=N[N]N=N1 + hydrogen atom ([H])	114.2
N-H	[NH]C(=O)c1nn[nH]n1 + hydrogen atom ([H])	116.3

Brc1cnc(Cc2ccccc2)nc1:

bond	radicals formed	bond dissociation enthalpy (kcal/mol)
C-H	Brc1cnc([CH]c2ccccc2)nc1 + hydrogen atom ([H])	82.2
C-Br	bromine atom ([Br]) + [c]1cnc(Cc2ccccc2)nc1	82.3
C-C	Brc1cn[c]nc1 + benzyl radical ([CH2]c1ccccc1)	90.9
C-C	[CH2]c1ncc(Br)cn1 + phenyl radical ([c]1ccccc1)	92.9
C-H	Brc1[c]nc(Cc2ccccc2)nc1 + hydrogen atom ([H])	107.5
C-H	Brc1cnc(Cc2c[c]ccc2)nc1 + hydrogen atom ([H])	112.6
C-H	Brc1cnc(Cc2cc[c]cc2)nc1 + hydrogen atom ([H])	112.9
C-H	Brc1cnc(Cc2[c]cccc2)nc1 + hydrogen atom ([H])	113.1

c1cc2c([nH]1)CCC2:

bond	radicals formed	bond dissociation enthalpy (kcal/mol)
C-H	[CH]1CCc2cc[nH]c21 + hydrogen atom ([H])	84.6
C-H	[CH]1CCc2[nH]ccc21 + hydrogen atom ([H])	88.6
N-H	C1=CC2=C(CCC2)[N]1 + hydrogen atom ([H])	89.1
C-H	[CH]1Cc2cc[nH]c2C1 + hydrogen atom ([H])	97.0
C-H	[c]1c[nH]c2c1CCC2 + hydrogen atom ([H])	118.6
C-H	[c]1cc2c([nH]1)CCC2 + hydrogen atom ([H])	118.9

Cc1cccc(C(=O)Nc2ccccc2)c1:

bond	radicals formed	bond dissociation enthalpy (kcal/mol)
C-N	Cc1cccc([C]=O)c1 + [NH]c1ccccc1	82.8
C-H	[CH2]c1cccc(C(=O)Nc2ccccc2)c1 + hydrogen atom ([H])	89.8
N-H	Cc1cccc(C(=O)[N]c2ccccc2)c1 + hydrogen atom ([H])	95.0
C-C	Cc1c[c]ccc1 + O=[C]Nc1ccccc1	100.7
C-C	methyl radical ([CH3]) + O=C(Nc1ccccc1)c1c[c]ccc1	103.6
C-N	Cc1cccc(C([NH])=O)c1 + phenyl radical ([c]1ccccc1)	108.4
C-H	Cc1[c]c(C(=O)Nc2ccccc2)ccc1 + hydrogen atom ([H])	110.1
C-H	Cc1cc[c]c(C(=O)Nc2ccccc2)c1 + hydrogen atom ([H])	110.6
C-H	Cc1cccc(C(=O)Nc2c[c]ccc2)c1 + hydrogen atom ([H])	112.5
C-H	Cc1c[c]cc(C(=O)Nc2ccccc2)c1 + hydrogen atom ([H])	112.7
C-H	Cc1[c]ccc(C(=O)Nc2ccccc2)c1 + hydrogen atom ([H])	112.8
C-H	Cc1cccc(C(=O)Nc2[c]cccc2)c1 + hydrogen atom ([H])	113.3
C-H	Cc1cccc(C(=O)Nc2cc[c]cc2)c1 + hydrogen atom ([H])	113.4

COC1CCC(c2ccc(Cl)cc2)C1=O:

bond	radicals formed	bond dissociation enthalpy (kcal/mol)
C-O	methoxy radical (C[O]) + O=C1[CH]CCC1c1ccc(Cl)cc1	77.1
C-H	COC1CC[C](c2ccc(Cl)cc2)C1=O + hydrogen atom ([H])	79.1
C-H	CO[C]1CCC(c2ccc(Cl)cc2)C1=O + hydrogen atom ([H])	80.6
C-O	methyl radical ([CH3]) + [O]C1CCC(c2ccc(Cl)cc2)C1=O	80.8
C-C	COC1CC[CH]C1=O + Clc1cc[c]cc1	94.1
C-H	[CH2]OC1CCC(c2ccc(Cl)cc2)C1=O + hydrogen atom ([H])	97.1
C-Cl	COC1CCC(c2cc[c]cc2)C1=O + chlorine atom ([Cl])	97.2
C-H	COC1C[CH]C(c2ccc(Cl)cc2)C1=O + hydrogen atom ([H])	98.8
C-H	COC1[CH]CC(c2ccc(Cl)cc2)C1=O + hydrogen atom ([H])	100.3
C-H	COC1CCC(c2[c]cc(Cl)cc2)C1=O + hydrogen atom ([H])	112.9
C-H	COC1CCC(c2c[c]c(Cl)cc2)C1=O + hydrogen atom ([H])	114.3

CC(CN)c1ccc([N+](=O)[O-])cc1:

bond	radicals formed	bond dissociation enthalpy (kcal/mol)
C-C	C[CH]c1ccc([N+](=O)[O-])cc1 + [CH2]N	69.1
C-N	CC(CN)c1cc[c]cc1 + O=[N+][O-]	74.3
C-C	methyl radical ([CH3]) + NC[CH]c1ccc([N+](=O)[O-])cc1	77.7
C-N	[CH2]C(C)c1ccc([N+](=O)[O-])cc1 + amino radical ([NH2])	86.6
C-H	C[C](CN)c1ccc([N+](=O)[O-])cc1 + hydrogen atom ([H])	87.4
C-H	CC([CH]N)c1ccc([N+](=O)[O-])cc1 + hydrogen atom ([H])	91.6
N-H	CC(C[NH])c1ccc([N+](=O)[O-])cc1 + hydrogen atom ([H])	100.3
C-H	[CH2]C(CN)c1ccc([N+](=O)[O-])cc1 + hydrogen atom ([H])	101.5
C-C	C[CH]CN + O=[N+]([O-])c1cc[c]cc1	103.5
C-H	CC(CN)c1[c]cc([N+](=O)[O-])cc1 + hydrogen atom ([H])	112.7
C-H	CC(CN)c1c[c]c([N+](=O)[O-])cc1 + hydrogen atom ([H])	115.4